Computed bonds broken and formed (isolated molecules, 298.15 K, bond dissociation enthalpies in kJ/mol, ±2 kJ/mol):

C#CCC(=O)C(=O)O + N -> NC(=O)O + C#CCC=O; broken C-C in C#CCC(=O)C(=O)O 338.6, N-H in N 448.6; formed C-N in NC(=O)O 435.2, C-H in C#CCC=O 377.6; ΔH 787.2 - 812.8 = -25.6 kJ/mol